## Electron affinities of radicals, calculated (gas phase, 298.15 K, from a machine-learned potential, ±1.9 kJ/mol)

{"radical": "[CH2]S(=O)C1CN=NN1", "anion": "[CH2-]S(=O)C1CN=NN1", "electron_affinity_kj_per_mol": 230.1}
{"radical": "CS(=O)[C]1CN=NN1", "anion": "CS(=O)[C-]1CN=NN1", "electron_affinity_kj_per_mol": 162.0}
{"radical": "CS(=O)C1CN=N[N]1", "anion": "CS(=O)C1CN=N[N-]1", "electron_affinity_kj_per_mol": 269.3}